Bond strengths, computed (isolated molecules, 298.15 K, from a machine-learned potential, ±1.9 kJ/mol):

CC(C)(C)CC=CN

| bond | radicals formed | bond dissociation enthalpy (kJ/mol) |
| --- | --- | --- |
| C-H | CC(C)(C)C[C]=CN + [H] | 459 |
| C-H | CC(C)(C)CC=[C]N + [H] | 447 |
| C-H | [CH2]C(C)(C)CC=CN + [H] | 429 |
| C-C | [CH2]C(C)(C)C + [CH]=CN | 429 |
| C-N | [CH]=CCC(C)(C)C + [NH2] | 427 |
| C-C | [CH3] + C[C](C)CC=CN | 369 |
| C-H | CC(C)(C)[CH]C=CN + [H] | 365 |
| N-H | CC(C)(C)CC=C[NH] + [H] | 362 |
| C-C | C[C](C)C + [CH2]C=CN | 291 |

CC(C)(C)CC=CO

| bond | radicals formed | bond dissociation enthalpy (kJ/mol) |
| --- | --- | --- |
| C-H | CC(C)(C)C[C]=CO + [H] | 460 |
| C-O | [CH]=CCC(C)(C)C + [OH] | 459 |
| C-H | CC(C)(C)CC=[C]O + [H] | 459 |
| C-C | [CH2]C(C)(C)C + [CH]=CO | 430 |
| C-H | [CH2]C(C)(C)CC=CO + [H] | 429 |
| C-H | CC(C)(C)[CH]C=CO + [H] | 371 |
| C-C | [CH3] + C[C](C)CC=CO | 368 |
| O-H | CC(C)(C)CC=C[O] + [H] | 344 |
| C-C | C[C](C)C + [CH2]C=CO | 297 |

CC(C)C=CCBr

| bond | radicals formed | bond dissociation enthalpy (kJ/mol) |
| --- | --- | --- |
| C-H | CC(C)[C]=CCBr + [H] | 455 |
| C-H | CC(C)C=[C]CBr + [H] | 449 |
| C-H | [CH2]C(C)C=CCBr + [H] | 427 |
| C-C | [CH]=CC(C)C + [CH2]Br | 424 |
| C-C | C[CH]C + [CH]=CCBr | 420 |
| C-H | CC(C)C=C[CH]Br + [H] | 359 |
| C-H | C[C](C)C=CCBr + [H] | 343 |
| C-C | [CH3] + C[CH]C=CCBr | 306 |
| C-Br | [CH2]C=CC(C)C + [Br] | 238 |

CC(C)C=CCC(=O)O

| bond | radicals formed | bond dissociation enthalpy (kJ/mol) |
| --- | --- | --- |
| C-H | CC(C)C=[C]CC(=O)O + [H] | 462 |
| O-H | CC(C)C=CCC([O])=O + [H] | 458 |
| C-O | CC(C)C=CC[C]=O + [OH] | 456 |
| C-H | CC(C)[C]=CCC(=O)O + [H] | 454 |
| C-H | [CH2]C(C)C=CCC(=O)O + [H] | 427 |
| C-C | C[CH]C + [CH]=CCC(=O)O | 417 |
| C-C | [CH]=CC(C)C + [CH2]C(=O)O | 405 |
| C-H | C[C](C)C=CCC(=O)O + [H] | 350 |
| C-H | CC(C)C=C[CH]C(=O)O + [H] | 340 |
| C-C | [CH2]C=CC(C)C + O=[C]O | 327 |
| C-C | [CH3] + C[CH]C=CCC(=O)O | 312 |

CC(C)C=CCCN

| bond | radicals formed | bond dissociation enthalpy (kJ/mol) |
| --- | --- | --- |
| C-H | CC(C)[C]=CCCN + [H] | 454 |
| C-H | CC(C)C=[C]CCN + [H] | 452 |
| C-H | [CH2]C(C)C=CCCN + [H] | 427 |
| C-C | [CH]=CC(C)C + [CH2]CN | 425 |
| N-H | CC(C)C=CCC[NH] + [H] | 419 |
| C-C | C[CH]C + [CH]=CCCN | 416 |
| C-H | CC(C)C=CC[CH]N + [H] | 383 |
| C-H | CC(C)C=C[CH]CN + [H] | 365 |
| C-N | [CH2]CC=CC(C)C + [NH2] | 361 |
| C-H | C[C](C)C=CCCN + [H] | 348 |
| C-C | [CH3] + C[CH]C=CCCN | 312 |
| C-C | [CH2]C=CC(C)C + [CH2]N | 286 |

CC(C)CC=CC#N

| bond | radicals formed | bond dissociation enthalpy (kJ/mol) |
| --- | --- | --- |
| C-C | [CH]=CCC(C)C + [C]#N | 560 |
| C-H | CC(C)C[C]=CC#N + [H] | 459 |
| C-H | CC(C)CC=[C]C#N + [H] | 449 |
| C-C | [CH2]C(C)C + [CH]=CC#N | 442 |
| C-H | [CH2]C(C)CC=CC#N + [H] | 428 |
| C-H | C[C](C)CC=CC#N + [H] | 407 |
| C-C | [CH3] + C[CH]CC=CC#N | 372 |
| C-H | CC(C)[CH]C=CC#N + [H] | 351 |
| C-C | C[CH]C + [CH2]C=CC#N | 301 |